Heats of reaction (computed, gas phase, 298.15 K, ±2 kJ/mol)

| reaction | reaction enthalpy (kJ/mol) |
| --- | --- |
| O=C(O)C1C2C(Oc3ccccc3)C12 + CN = CNC(=O)C1C2C(Oc3ccccc3)C12 + O | -43.6 |
| O=CC1C2CC12 + C = C=O + CC1C2CC12 | 45.1 |
| O=[N+]([O-])C1C2C(Cl)C21 + [H][H] = O=[N+]([O-])C1CC(Cl)C1 | -229.5 |